Bond dissociation enthalpies (calculated, isolated molecules, 298.15 K, some bonds left out, ±0.5 kcal/mol):

CCC1CC=CC(=O)C1:

{"bond": "C-H", "radicals_formed": "CCC1[CH]C=CC(=O)C1 + hydrogen atom ([H])", "bond_dissociation_enthalpy_kcal_per_mol": 83.3}
{"bond": "C-C", "radicals_formed": "ethyl radical ([CH2]C) + O=C1C=CC[CH]C1", "bond_dissociation_enthalpy_kcal_per_mol": 87.5}
{"bond": "C-C", "radicals_formed": "methyl radical ([CH3]) + [CH2]C1CC=CC(=O)C1", "bond_dissociation_enthalpy_kcal_per_mol": 89.6}
{"bond": "C-H", "radicals_formed": "CCC1[CH]C(=O)C=CC1 + hydrogen atom ([H])", "bond_dissociation_enthalpy_kcal_per_mol": 93.6}
{"bond": "C-H", "radicals_formed": "CC[C]1CC=CC(=O)C1 + hydrogen atom ([H])", "bond_dissociation_enthalpy_kcal_per_mol": 96.9}
{"bond": "C-H", "radicals_formed": "C[CH]C1CC=CC(=O)C1 + hydrogen atom ([H])", "bond_dissociation_enthalpy_kcal_per_mol": 99.0}
{"bond": "C-H", "radicals_formed": "[CH2]CC1CC=CC(=O)C1 + hydrogen atom ([H])", "bond_dissociation_enthalpy_kcal_per_mol": 101.1}
{"bond": "C-H", "radicals_formed": "CCC1C[C]=CC(=O)C1 + hydrogen atom ([H])", "bond_dissociation_enthalpy_kcal_per_mol": 108.2}
{"bond": "C-H", "radicals_formed": "CCC1CC=[C]C(=O)C1 + hydrogen atom ([H])", "bond_dissociation_enthalpy_kcal_per_mol": 113.0}

O=C(O)CC=CC=NF:

{"bond": "F-N", "radicals_formed": "[N]=CC=CCC(=O)O + fluorine atom ([F])", "bond_dissociation_enthalpy_kcal_per_mol": 68.7}
{"bond": "C-C", "radicals_formed": "O=[C]O + [CH2]C=CC=NF", "bond_dissociation_enthalpy_kcal_per_mol": 73.1}
{"bond": "C-H", "radicals_formed": "O=C(O)[CH]C=CC=NF + hydrogen atom ([H])", "bond_dissociation_enthalpy_kcal_per_mol": 79.0}
{"bond": "C-C", "radicals_formed": "[CH2]C(=O)O + [CH]=CC=NF", "bond_dissociation_enthalpy_kcal_per_mol": 98.3}
{"bond": "C-H", "radicals_formed": "O=C(O)CC=[C]C=NF + hydrogen atom ([H])", "bond_dissociation_enthalpy_kcal_per_mol": 105.9}
{"bond": "C-O", "radicals_formed": "O=[C]CC=CC=NF + hydroxyl radical ([OH])", "bond_dissociation_enthalpy_kcal_per_mol": 109.6}
{"bond": "C-H", "radicals_formed": "O=C(O)C[C]=CC=NF + hydrogen atom ([H])", "bond_dissociation_enthalpy_kcal_per_mol": 110.5}
{"bond": "O-H", "radicals_formed": "[O]C(=O)CC=CC=NF + hydrogen atom ([H])", "bond_dissociation_enthalpy_kcal_per_mol": 110.7}

Cc1cncc(F)c1:

{"bond": "C-H", "radicals_formed": "[CH2]c1cncc(F)c1 + hydrogen atom ([H])", "bond_dissociation_enthalpy_kcal_per_mol": 89.9}
{"bond": "C-C", "radicals_formed": "methyl radical ([CH3]) + Fc1c[c]cnc1", "bond_dissociation_enthalpy_kcal_per_mol": 104.0}
{"bond": "C-H", "radicals_formed": "Cc1[c]ncc(F)c1 + hydrogen atom ([H])", "bond_dissociation_enthalpy_kcal_per_mol": 108.0}
{"bond": "C-H", "radicals_formed": "Cc1cn[c]c(F)c1 + hydrogen atom ([H])", "bond_dissociation_enthalpy_kcal_per_mol": 108.1}
{"bond": "C-H", "radicals_formed": "Cc1[c]c(F)cnc1 + hydrogen atom ([H])", "bond_dissociation_enthalpy_kcal_per_mol": 114.4}
{"bond": "C-F", "radicals_formed": "Cc1c[c]cnc1 + fluorine atom ([F])", "bond_dissociation_enthalpy_kcal_per_mol": 125.3}